Computed conformers (isolated molecules, atoms numbered as in the SMILES, hydrogens last, ±0.004 eV)

**CC(=O)Oc1cc(S(C)(=O)=O)[nH]n1**

conformer: shape | energy above the lowest (eV)
- 1: C1-C2-O4-C5 -179°; C2-O4-C5-C6 -33°; C6-C7-S8-C9 75° | 0.000
- 2: C1-C2-O4-C5 -8°; C2-O4-C5-C6 118°; C6-C7-S8-C9 78° | 0.174

**CC(=O)Oc1cc([SiH3])[nH]n1**

- 1: C1-C2-O4-C5 179°; C2-O4-C5-C6 2° | 0.000
- 2: C1-C2-O4-C5 -4°; C2-O4-C5-C6 114° | 0.148

**CC(=O)c1cc(-c2ccc(N)cc2)[nH]n1**

- 1: C1-C2-C4-C5 180°; C5-C6-C7-C8 149°; C9-C10-N11-H22 -157° | 0.000
- 2: C1-C2-C4-C5 1°; C5-C6-C7-C8 -148°; C9-C10-N11-H22 -158° | 0.183

**CC(=O)c1cc(-c2ccc([N+](=O)[O-])cc2)n[nH]1**

- 1: C1-C2-C4-C5 0°; C5-C6-C7-C8 0°; C9-C10-N11-O12 0° | 0.000
- 2: C1-C2-C4-C5 180°; C5-C6-C7-C8 -179°; C9-C10-N11-O12 -180° | 0.141

**CC(=O)c1cc(-c2ccccc2)[nH]n1**

- 1: C1-C2-C4-C5 180°; C5-C6-C7-C8 150° | 0.000
- 2: C1-C2-C4-C5 1°; C5-C6-C7-C8 -148° | 0.182

**CC(=O)c1cc(C(C)=O)[nH]n1**

- 1: C1-C2-C4-C5 -180°; C5-C6-C7-C8 0° | 0.000
- 2: C1-C2-C4-C5 180°; C5-C6-C7-C8 179° | 0.181
- 3: C1-C2-C4-C5 0°; C5-C6-C7-C8 0° | 0.193
- 4: C1-C2-C4-C5 0°; C5-C6-C7-C8 180° | 0.328